## Enthalpies of isomers (computed, isolated molecules, 298.15 K)

### C12H16N2O (±0.2 kcal/mol)

| isomer | enthalpy above the lowest of these (kcal/mol) |
| --- | --- |
| c1ncc2c(n1)[C@H]1CCOC[C@@H]1CCC2 | 0.0 |
| c1ncc2c(n1)[C@H]1CCOC[C@H]1CCC2 | 0.9 |

### C10H18N2 (±0.2 kcal/mol)

| isomer | enthalpy above the lowest of these (kcal/mol) |
| --- | --- |
| C1C[C@H]2[C@H](CN1)C[C@@H]1CCN[C@@H]12 | 0.0 |
| C1C[C@H]2[C@H](CN1)C[C@H]1CCN[C@H]12 | 0.9 |
| C1C[C@H]2[C@H](CN1)C[C@H]1CCN[C@@H]12 | 12.7 |
| C1C[C@H]2[C@H](CN1)C[C@@H]1CCN[C@H]12 | 19.5 |

### C11H16FN5O4S (±0.9 kcal/mol)

| isomer | enthalpy above the lowest of these (kcal/mol) |
| --- | --- |
| C[C@]1(NC(=O)Nc2ncns2)CC[C@]2(NO)CCO[C@@]2(F)O1 | 0.0 |
| NC(=O)[C@H]1CC[C@H](S(=O)(=O)Nc2n[nH]nc2C=O)CC[C@@H]1F | 6.2 |

### C4H6N4S (±0.4 kcal/mol)

| isomer | enthalpy above the lowest of these (kcal/mol) |
| --- | --- |
| C/C(S)=C/c1nn[nH]n1 | 0.0 |
| NNc1nnccc1S | 9.3 |

### C11H21N5OS2Si (±0.3 kcal/mol)

| isomer | enthalpy above the lowest of these (kcal/mol) |
| --- | --- |
| CONc1[nH]nc([Si](C)(C)C)c1/N=N/[C@H]1C[C@H](S)CS1 | 0.0 |
| CONc1[nH]nc([Si](C)(C)C)c1/N=N/[C@H]1C[C@@H](S)CS1 | 0.6 |

### C12H9FO (±0.6 kcal/mol)

| isomer | enthalpy above the lowest of these (kcal/mol) |
| --- | --- |
| Oc1ccc(-c2ccc(F)cc2)cc1 | 0.0 |
| Fc1ccccc1Oc1ccccc1 | 14.7 |
| Fc1cccc(/C=C/c2ccco2)c1 | 25.1 |
| C#C/C=C/C(=O)Cc1ccc(F)cc1 | 56.7 |
| C#C[C@H](C=O)/C=C/c1ccc(F)cc1 | 64.0 |

### C16H24N4O2 (±0.3 kcal/mol)

| isomer | enthalpy above the lowest of these (kcal/mol) |
| --- | --- |
| N[C@]1(N(C#C[C@@H]2CCCCCO2)Cn2cccn2)CCOC1 | 0.0 |
| N[C@]1(N(C#C[C@H]2CCCCCO2)Cn2cccn2)CCOC1 | 0.7 |

### C9H14N4OS (±0.2 kcal/mol)

| isomer | enthalpy above the lowest of these (kcal/mol) |
| --- | --- |
| C[C@]12Sc3[nH]nnc3C[C@H]1CCN[C@@H]2O | 0.0 |
| C[C@]12Sc3[nH]nnc3C[C@@H]1CCN[C@@H]2O | 0.1 |
| C[C@]12Sc3[nH]nnc3C[C@@H]1CCN[C@H]2O | 0.1 |
| C[C@]12Sc3[nH]nnc3C[C@H]1CCN[C@H]2O | 0.9 |